## Molecules in contact (computed, gas phase, best geometry found, against the relaxed molecules far apart, machine-learned potential, ±0.004 eV)

pair,interaction energy (eV),closest contact
c1ccsc1 with [H][H],-0.044,C···H 2.99 Å
NC(=O)CC[SiH3] with O=c1cc[nH]c(=O)[nH]1,-0.759,O···H 1.75 Å